Calculated conformers of CC(=O)n1cc([C@H](C)[C@@H]2CCC[C@H](S)CC2)nn1 (isolated molecules, atoms numbered as in the SMILES, hydrogens last, ±0.004 eV)

conformer,shape,energy above the lowest (eV)
1,C1-C2-N4-C5 -179°; C5-C6-C7-C8 6°; C6-C7-C9-C10 -171°; C12-C13-S14-H35 64°,0.000
2,C1-C2-N4-C5 -178°; C5-C6-C7-C8 -142°; C6-C7-C9-C10 54°; C12-C13-S14-H35 -178°,0.017
3,C1-C2-N4-C5 180°; C5-C6-C7-C8 26°; C6-C7-C9-C10 51°; C12-C13-S14-H35 53°,0.021
4,C1-C2-N4-C5 -180°; C5-C6-C7-C8 -138°; C6-C7-C9-C10 55°; C12-C13-S14-H35 -178°,0.037
5,C1-C2-N4-C5 -180°; C5-C6-C7-C8 45°; C6-C7-C9-C10 62°; C12-C13-S14-H35 65°,0.074